Reaction enthalpies from bond strengths (calculated, isolated molecules, 298.15 K, bond dissociation enthalpies in kcal/mol, ±0.6 kcal/mol):

CC(=O)CC(O)O + CCl -> CC(=O)C(C)C(O)O + Cl: ΔH -8.9 kcal/mol
  broken: C-H in CC(=O)CC(O)O 96.3, C-Cl in CCl 83.6
  formed: C-C in CC(=O)C(C)C(O)O 85.8, H-Cl in Cl 103.0

CC(=O)CC(O)OC(C)=O + CCl -> CCC(=O)CC(O)OC(C)=O + Cl: ΔH -6.7 kcal/mol
  broken: C-H in CC(=O)CC(O)OC(C)=O 96.4, C-Cl in CCl 83.6
  formed: C-C in CCC(=O)CC(O)OC(C)=O 83.7, H-Cl in Cl 103.0

CC(=O)CC(O)S + Cl -> CC(=O)CC(O)Cl + S: ΔH -0.4 kcal/mol
  broken: C-S in CC(=O)CC(O)S 70.7, Cl-H in Cl 103.0
  formed: C-Cl in CC(=O)CC(O)Cl 83.2, S-H in S 90.9

CC(=O)CC(O)c1ccc(C#N)cc1 + S -> CS + N#Cc1ccc(C(O)CC=O)cc1: ΔH 12.6 kcal/mol
  broken: C-C in CC(=O)CC(O)c1ccc(C#N)cc1 86.4, S-H in S 90.9
  formed: C-S in CS 74.4, C-H in N#Cc1ccc(C(O)CC=O)cc1 90.3

CC(=O)CC(O)c1ccc(Cl)cc1 + ClCl -> CC(=O)C(Cl)C(O)c1ccc(Cl)cc1 + Cl: ΔH -26.1 kcal/mol
  broken: C-H in CC(=O)CC(O)c1ccc(Cl)cc1 94.9, Cl-Cl in ClCl 57.8
  formed: C-Cl in CC(=O)C(Cl)C(O)c1ccc(Cl)cc1 75.8, H-Cl in Cl 103.0

CC(=O)CC(O)c1ccco1 + OO -> OC(O)c1ccco1 + CC(=O)CO: ΔH -54.8 kcal/mol
  broken: C-C in CC(=O)CC(O)c1ccco1 69.1, O-O in OO 50.1
  formed: C-O in OC(O)c1ccco1 83.6, C-O in CC(=O)CO 90.4

CC(=O)CCC(=O)CC(O)S(C)(=O)=O + C -> CCC(O)S(C)(=O)=O + CC(=O)CCC=O: ΔH 12.3 kcal/mol
  broken: C-C in CC(=O)CCC(=O)CC(O)S(C)(=O)=O 87.5, C-H in C 104.7
  formed: C-C in CCC(O)S(C)(=O)=O 89.6, C-H in CC(=O)CCC=O 90.3

CC(=O)NCC(=O)CC(O)C=O + Cl -> CC(=O)Cl + NCC(=O)CC(O)C=O: ΔH 15.0 kcal/mol
  broken: C-N in CC(=O)NCC(=O)CC(O)C=O 96.5, Cl-H in Cl 103.0
  formed: C-Cl in CC(=O)Cl 84.2, N-H in NCC(=O)CC(O)C=O 100.3